**Reaction energies, calculated (isolated molecules, 298.15 K, machine-learned potential, ±0.03 eV)**

reaction,type,ΔH (eV),Gibbs energy of reaction (eV),log10 K
CC(C)C(C)CCC=O + hydroxylamine (NO) → CC(C)C(C)CCC=NO + water (O),oxime formation,-0.543,-0.448,7.6
CC(C)C(C)CCC=O + hydrogen peroxide (OO) → CC(C)C(C)CCC(=O)O + water (O),oxidation of the C(=O)-H group with hydrogen peroxide,-3.857,-3.777,63.9
CC(C)C(C)CCC=O + hydrogen ([H][H]) → CC(C)C(C)CCCO,hydrogenation of the C=O bond,-0.690,-0.312,5.3
CC(C)C(C)CCC=O + methane (C) → isobutane (CC(C)C) + CCCCC=O,exchange of groups with methane,0.082,0.018,-0.3
CC(C)C(C)CCC=O + chlorine (ClCl) → CC(C)C(CCl)CCC=O + hydrogen chloride (Cl),chlorination of a saturated carbon,-1.226,-1.196,20.2
CC(C)C(C)CCC=O + methanol (CO) → COC(O)CCC(C)C(C)C,addition of methanol to the carbonyl group,-0.514,0.062,-1.1
CC(C)C(C)CCC=O + water (O) → CC(C)C(C)CCC(O)O,hydration of the carbonyl group,-0.296,0.205,-3.5
CC(C)C(C)CCC=O + chlorine (ClCl) → CC(C)C(C)CC(Cl)C=O + hydrogen chloride (Cl),chlorination of a saturated carbon,-1.251,-1.208,20.4